Electron affinities of radicals, computed (isolated molecules, 298.15 K, ±0.5 kcal/mol)

| radical | anion | electron affinity (kcal/mol) |
| --- | --- | --- |
| [O]CC(Cl)OC(F)(F)F | [O-]CC(Cl)OC(F)(F)F | 62.1 |